# Conformers (calculated, gas phase, atoms numbered as in the SMILES, hydrogens last, from a machine-learned potential, ±0.4 kJ/mol)

## CC(=O)OCC(=O)/C=C\CC(C)C

| conformer | shape | ΔE (kJ/mol) |
| --- | --- | --- |
| 1 | C1-C2-O4-C5 -172°; C2-O4-C5-C6 74°; O4-C5-C6-O7 2°; C5-C6-C8-C9 -168°; C8-C9-C10-C11 -86° | 0.00 |
| 2 | C1-C2-O4-C5 -172°; C2-O4-C5-C6 73°; O4-C5-C6-O7 2°; C5-C6-C8-C9 -171°; C8-C9-C10-C11 -85° | 0.05 |
| 3 | C1-C2-O4-C5 172°; C2-O4-C5-C6 -74°; O4-C5-C6-O7 -1°; C5-C6-C8-C9 -165°; C8-C9-C10-C11 -88° | 0.16 |
| 4 | C1-C2-O4-C5 172°; C2-O4-C5-C6 -72°; O4-C5-C6-O7 -3°; C5-C6-C8-C9 -172°; C8-C9-C10-C11 104° | 0.19 |
| 5 | C1-C2-O4-C5 179°; C2-O4-C5-C6 -69°; O4-C5-C6-O7 160°; C5-C6-C8-C9 154°; C8-C9-C10-C11 114° | 4.29 |

## CC(=O)OCC(=O)/C=C/CC(F)(F)F

| conformer | shape | ΔE (kJ/mol) |
| --- | --- | --- |
| 1 | C1-C2-O4-C5 172°; C2-O4-C5-C6 -75°; O4-C5-C6-O7 -1°; C5-C6-C8-C9 -3°; C8-C9-C10-C11 -123° | 0.00 |
| 2 | C1-C2-O4-C5 -173°; C2-O4-C5-C6 73°; O4-C5-C6-O7 3°; C5-C6-C8-C9 -176°; C8-C9-C10-C11 -119° | 0.20 |
| 3 | C1-C2-O4-C5 173°; C2-O4-C5-C6 -74°; O4-C5-C6-O7 -1°; C5-C6-C8-C9 -179°; C8-C9-C10-C11 -123° | 1.13 |
| 4 | C1-C2-O4-C5 -180°; C2-O4-C5-C6 61°; O4-C5-C6-O7 -155°; C5-C6-C8-C9 23°; C8-C9-C10-C11 124° | 2.36 |
| 5 | C1-C2-O4-C5 -178°; C2-O4-C5-C6 -69°; O4-C5-C6-O7 163°; C5-C6-C8-C9 -179°; C8-C9-C10-C11 -121° | 4.04 |

## CC(=O)OCC(=O)/C=C\CC(F)(F)F

| conformer | shape | ΔE (kJ/mol) |
| --- | --- | --- |
| 1 | C1-C2-O4-C5 173°; C2-O4-C5-C6 -74°; O4-C5-C6-O7 -1°; C5-C6-C8-C9 -175°; C8-C9-C10-C11 173° | 0.00 |
| 2 | C1-C2-O4-C5 172°; C2-O4-C5-C6 -74°; O4-C5-C6-O7 -1°; C5-C6-C8-C9 -178°; C8-C9-C10-C11 179° | 0.00 |
| 3 | C1-C2-O4-C5 173°; C2-O4-C5-C6 -73°; O4-C5-C6-O7 -3°; C5-C6-C8-C9 180°; C8-C9-C10-C11 -178° | 0.06 |
| 4 | C1-C2-O4-C5 173°; C2-O4-C5-C6 -74°; O4-C5-C6-O7 -1°; C5-C6-C8-C9 168°; C8-C9-C10-C11 -154° | 0.62 |
| 5 | C1-C2-O4-C5 180°; C2-O4-C5-C6 66°; O4-C5-C6-O7 -156°; C5-C6-C8-C9 -158°; C8-C9-C10-C11 156° | 3.59 |